Calculated enthalpies of isomers of C8H6F4O (gas phase, 298.15 K, ±2 kJ/mol)

isomer	relative enthalpy (kJ/mol)
Fc1cccc(OCC(F)(F)F)c1	0.0
COc1ccc(F)cc1C(F)(F)F	10.4